Vibrations (calculated, gas phase, harmonic)

**CO/C(=C/B(O)O)C1CC1, C6H11BO3**

Harmonic vibrations (cm^-1): 39, 64, 123, 148, 151, 205, 278, 283, 296, 320, 439, 493, 561, 563, 580, 660, 675, 730, 800, 825, 844, 901, 922, 950, 1016, 1019, 1046, 1056, 1084, 1148, 1156, 1182, 1201, 1213, 1229, 1239, 1351, 1360, 1418, 1460, 1467, 1482, 1504, 1507, 1519, 1663, 3028, 3099, 3153, 3154, 3157, 3158, 3244, 3246, 3259, 3855, 3902
Zero-point energy: 457.1 kJ/mol
Entropy at 298.15 K (vibrations below 60 cm^-1 counted as 60): 425.9 J/(mol K)
Rotational constants (GHz): 1.779, 0.906, 0.633

**CO/C(=C/C(F)F)C1CC1, C7H10F2O**

Harmonic vibrations (cm^-1): 49, 68, 121, 140, 145, 215, 269, 270, 291, 413, 494, 533, 568, 648, 730, 771, 782, 800, 842, 923, 935, 997, 1025, 1055, 1060, 1086, 1133, 1150, 1181, 1183, 1211, 1219, 1240, 1298, 1355, 1378, 1438, 1455, 1468, 1485, 1505, 1509, 1519, 1696, 3030, 3102, 3109, 3156, 3160, 3162, 3231, 3236, 3247, 3260
Zero-point energy: 426.7 kJ/mol
Entropy at 298.15 K (vibrations below 60 cm^-1 counted as 60): 418.8 J/(mol K)
Rotational constants (GHz): 1.641, 1.009, 0.747

**CO/C(=C\CCO)C1CC1, C8H14O2**

Harmonic vibrations (cm^-1): 48, 70, 85, 117, 124, 184, 197, 212, 266, 335, 351, 388, 479, 521, 544, 662, 742, 797, 827, 847, 864, 909, 945, 949, 1023, 1055, 1063, 1088, 1115, 1124, 1138, 1145, 1178, 1182, 1206, 1227, 1230, 1256, 1263, 1330, 1368, 1372, 1420, 1458, 1470, 1478, 1486, 1504, 1512, 1516, 1529, 1728, 3003, 3035, 3042, 3070, 3094, 3110, 3144, 3149, 3156, 3160, 3196, 3235, 3252, 3787
Zero-point energy: 552.4 kJ/mol
Entropy at 298.15 K (vibrations below 60 cm^-1 counted as 60): 441.1 J/(mol K)
Rotational constants (GHz): 2.192, 0.816, 0.667